## Deprotonation enthalpies (computed, gas phase, 298.15 K, ±2 kJ/mol)

### CC(C)c1nc(C(N)=O)cc(S(C)(=O)=O)n1

ion formed: atom; deprotonation enthalpy (kJ/mol)
CC(C)c1nc(C([NH-])=O)cc(S(C)(=O)=O)n1: N; 1456
[CH2-]S(=O)(=O)c1cc(C(N)=O)nc(C(C)C)n1: C; 1482

### O=CC1CC(S)C(=O)O1

O=CC1CC([S-])C(=O)O1: S; 1385
O=CC1C[C-](S)C(=O)O1: C; 1457
O=C[C-]1CC(S)C(=O)O1: C; 1462

### C#CC1CCCC1OC

[C-]#CC1CCCC1OC: C; 1578

### NC(=O)CS(=O)(=O)NCC(F)(F)F

NC(=O)CS(=O)(=O)[N-]CC(F)(F)F: N; 1368
[NH-]C(=O)CS(=O)(=O)NCC(F)(F)F: N; 1400
NC(=O)[CH-]S(=O)(=O)NCC(F)(F)F: C; 1408

### CC(=O)OCOC(=O)C(N)c1ccccc1

CC(=O)OCOC(=O)[C-](N)c1ccccc1: C; 1456
[CH2-]C(=O)OCOC(=O)C(N)c1ccccc1: C; 1497
CC(=O)OCOC(=O)C([NH-])c1ccccc1: N; 1572

### CC(=O)Oc1coc(C(C)=O)n1

[CH2-]C(=O)Oc1coc(C(C)=O)n1: C; 1482
[CH2-]C(=O)c1nc(OC(C)=O)co1: C; 1491

### COC(=O)C1CCCC([N+](=O)[O-])O1

COC(=O)C1CCC[C-]([N+](=O)[O-])O1: C; 1491
COC(=O)[C-]1CCCC([N+](=O)[O-])O1: C; 1516

### C#CCC(=O)C=CC=C

C#C[CH-]C(=O)C=CC=C: C; 1438
[C-]#CCC(=O)C=CC=C: C; 1553